Calculated electron affinities of radicals (isolated molecules, 298.15 K, from a machine-learned potential, ±0.6 kcal/mol)

radical	anion	electron affinity (kcal/mol)
CCc1nc2ccc(C[O])cc2[nH]1	CCc1nc2ccc(C[O-])cc2[nH]1	50.1
CCC1=Nc2ccc(CO)cc2[N]1	CCc1nc2ccc(CO)cc2[n-]1	74.8
CCC1=Nc2ccc(F)cc2[N]1	CCc1nc2ccc(F)cc2[n-]1	72.8
CCc1nc2ccc([N]C(C)=O)cc2[nH]1	CCc1nc2ccc([N-]C(C)=O)cc2[nH]1	59.2
[CH2]C(=O)Nc1ccc2nc(CC)[nH]c2c1	[CH2-]C(=O)Nc1ccc2nc(CC)[nH]c2c1	43.9
CCC1=Nc2ccc(NC(C)=O)cc2[N]1	CCc1nc2ccc(NC(C)=O)cc2[n-]1	73.3
CCc1nc2ccc([O])cc2[nH]1	CCc1nc2ccc([O-])cc2[nH]1	47.8
CCC1=Nc2ccc(O)cc2[N]1	CCc1nc2ccc(O)cc2[n-]1	65.9
[CH2]C(=O)Oc1ccc2nc(CC)[nH]c2c1	[CH2-]C(=O)Oc1ccc2nc(CC)[nH]c2c1	50.4
CCC1=Nc2ccc(OC(C)=O)cc2[N]1	CCc1nc2ccc(OC(C)=O)cc2[n-]1	75.0
CCC1=Nc2ccc(OC)cc2[N]1	CCc1nc2ccc(OC)cc2[n-]1	64.7